Binding of pairs of molecules, calculated (gas phase, best geometry found, against the relaxed molecules far apart, ±0.4 kJ/mol)

pair: interaction energy (kJ/mol) | closest contact
- CC[C@@H](C)Cl with CNC(C)=O: -21 | H···H 2.46 Å
- O=CC#CCF with COC=O: -23 | H···O 2.40 Å
- O=C1CC1 with CC(=O)O: -37 | O···H 1.80 Å